Reaction thermochemistry, computed (gas phase, 298.15 K, ±3 kJ/mol):

{"reaction": "CN(C)c1cnncn1 + nitric acid, O[N+](=O)[O-] = CN(C)c1ncnnc1[N+](=O)[O-] + water, O", "type": "nitration of the aromatic ring with nitric acid", "delta_h_kj_per_mol": -92}
{"reaction": "CN(C)c1cnncn1 + chlorine, ClCl = CN(C)c1cnnc(Cl)n1 + hydrogen chloride, Cl", "type": "chlorination of the aromatic ring", "delta_h_kj_per_mol": -124}
{"reaction": "CN(C)c1cnncn1 + chlorine, ClCl = CN(CCl)c1cnncn1 + hydrogen chloride, Cl", "type": "chlorination of a saturated carbon", "delta_h_kj_per_mol": -129}
{"reaction": "CN(C)c1cnncn1 + nitric acid, O[N+](=O)[O-] = CN(C)c1cnnc([N+](=O)[O-])n1 + water, O", "type": "nitration of the aromatic ring with nitric acid", "delta_h_kj_per_mol": -104}
{"reaction": "CN(C)c1cnncn1 + chlorine, ClCl = CN(C)c1ncnnc1Cl + hydrogen chloride, Cl", "type": "chlorination of the aromatic ring", "delta_h_kj_per_mol": -104}